Reaction energies, calculated (isolated molecules, 298.15 K, ±0.7 kcal/mol):

reaction: ΔH (kcal/mol) | Gibbs energy of reaction (kcal/mol)
- NC(=O)CC(Cl)CC(=O)O + hydrogen chloride, Cl -> NC(=O)CCCC(=O)O + chlorine, ClCl: 29.8 | 28.1
- CCCC(N)=O + carbon dioxide, O=C=O -> NC(=O)CCCC(=O)O: 5.4 | 16.5
- CN(C)c1cnc(N)cc1[N+](=O)[O-] + water, O -> CN(C)c1ccc(N)nc1 + nitric acid, O[N+](=O)[O-]: 25.0 | 23.5
- CN(C)c1ccc(N)nc1Cl + hydrogen chloride, Cl -> CN(C)c1ccc(N)nc1 + chlorine, ClCl: 30.4 | 29.4
- O=C1OCC(CCl)C1c1ccc(F)cc1Cl + hydrogen chloride, Cl -> O=C1OCC(CCl)C1c1ccc(F)cc1 + chlorine, ClCl: 28.6 | 27.8
- O=C1OCC(CCl)C1c1ccc(F)c([N+](=O)[O-])c1 + water, O -> O=C1OCC(CCl)C1c1ccc(F)cc1 + nitric acid, O[N+](=O)[O-]: 21.5 | 19.7
- CC(O)CC(C)C#N -> CC(=O)CC(C)C#N + hydrogen, [H][H]: 14.8 | 5.6
- CC(=O)CC(C)(Cl)C#N + hydrogen chloride, Cl -> CC(=O)CC(C)C#N + chlorine, ClCl: 24.4 | 23.4
- C=CC(NCC(C)(O)OC)C(=O)O -> C=CC(NCC(C)=O)C(=O)O + methanol, CO: 11.6 | -2.5
- CC(=O)CNC(C(=O)O)C(C)Br -> C=CC(NCC(C)=O)C(=O)O + hydrogen bromide, Br: 18.8 | 7.7
- CSc1ncc(NC(C)=O)c([N+](=O)[O-])n1 + water, O -> CSc1ncc(NC(C)=O)cn1 + nitric acid, O[N+](=O)[O-]: 28.2 | 26.3
- CSc1ncc(NC(=O)CCl)cn1 + hydrogen chloride, Cl -> CSc1ncc(NC(C)=O)cn1 + chlorine, ClCl: 26.7 | 25.4